Enthalpies of isomers, calculated (gas phase, 298.15 K):

C7H16P2 (±0.8 kJ/mol)

| isomer | relative enthalpy (kJ/mol) |
| --- | --- |
| C/C(=C\P(C)C)P(C)C | 0 |
| C/C(=C/P(C)C)P(C)C | 4 |

C10H17NOS (±1 kJ/mol)

| isomer | relative enthalpy (kJ/mol) |
| --- | --- |
| C(=C/[C@H]1CCSCO1)/[C@@H]1CCNC1 | 5 |
| C(=C/[C@H]1CCSCO1)/[C@H]1CCNC1 | 5 |
| C(=C\[C@H]1CCSCO1)/[C@H]1CCNC1 | 0 |
| C(=C\[C@H]1CCSCO1)/[C@@H]1CCNC1 | 1 |

C6H10O3S (±1.9 kJ/mol)

| isomer | relative enthalpy (kJ/mol) |
| --- | --- |
| CS(=O)(=O)[C@H]1CCC=C1O | 0 |
| COCC1=CCCS1(=O)=O | 83 |
| COC[C@H]1C=C1S(C)(=O)=O | 298 |
| COCC1=C[C@H]1S(C)(=O)=O | 259 |

C2H7FSSi (±1 kJ/mol)

| isomer | relative enthalpy (kJ/mol) |
| --- | --- |
| FCSC[SiH3] | 69 |
| F[C@H](S)C[SiH3] | 49 |
| CS[SiH2]CF | 0 |

C10H12O3 (±2 kJ/mol)

| isomer | relative enthalpy (kJ/mol) |
| --- | --- |
| O=C(CCO)OCc1ccccc1 | 0 |
| COCOC(=O)Cc1ccccc1 | 34 |
| CCOC(=O)COc1ccccc1 | 38 |

C5H7ClOS (±1.5 kJ/mol)

| isomer | relative enthalpy (kJ/mol) |
| --- | --- |
| C=C(Cl)/C=C/[S@](C)=O | 16 |
| C=C(Cl)CO/C=C\S | 0 |
| C[S@](=O)[C@H]1[C@H]2[C@@H](Cl)[C@H]21 | 143 |
| C[S@](=O)C#CCCCl | 108 |
| C[S@](=O)C1=C[C@@H]1CCl | 167 |